## Reaction thermochemistry (calculated, gas phase, 298.15 K, ±2 kJ/mol)

| reaction | type | reaction enthalpy (kJ/mol) |
| --- | --- | --- |
| COC(=S)CO + C ⇌ CO + COC(C)=S | exchange of groups with methane | 26.0 |
| COC(=S)CO + ClCl ⇌ COC(=S)C(O)Cl + Cl | chlorination of a saturated carbon | -128.8 |
| COC(=S)CO + C ⇌ CCO + COC=S | exchange of groups with methane | 39.3 |
| COC(=S)CO ⇌ COC(=S)C=O + [H][H] | loss of hydrogen from the alcohol | 97.7 |
| COC(=S)CP(C)C + ClCl ⇌ CP(C)CC(=S)OCCl + Cl | chlorination of a saturated carbon | -116.7 |
| COC(=S)CP(C)C + C ⇌ COC(C)=S + CP(C)C | exchange of groups with methane | 14.0 |
| COC(=S)CP(C)C + ClCl ⇌ COC(=S)CP(C)CCl + Cl | chlorination of a saturated carbon | -108.5 |
| COC(=S)CP(C)C + C ⇌ CCP(C)C + COC=S | exchange of groups with methane | 45.3 |
| COC(=S)C[SiH3] + ClCl ⇌ COC(=S)C([SiH3])Cl + Cl | chlorination of a saturated carbon | -98.9 |
| COC(=S)C[SiH3] + ClCl ⇌ [SiH3]CC(=S)OCCl + Cl | chlorination of a saturated carbon | -115.3 |
| COC(=S)C[SiH3] + C ⇌ CC[SiH3] + COC=S | exchange of groups with methane | 45.9 |
| COC(=S)C[SiH3] + C ⇌ COC(C)=S + C[SiH3] | exchange of groups with methane | 7.3 |